Bond strengths of C#Cc1csc(C=O)n1 (calculated, gas phase, 298.15 K, from a machine-learned potential, ±0.02 eV)

| bond | radicals formed | bond dissociation enthalpy (eV) |
| --- | --- | --- |
| C-H | C#Cc1csc([C]=O)n1 + hydrogen atom, [H] | 4.035 |
| C-C | C#Cc1cs[c]n1 + formyl radical, [CH]=O | 4.223 |
| C-H | C#Cc1[c]sc(C=O)n1 + hydrogen atom, [H] | 5.166 |
| C-H | [C]#Cc1csc(C=O)n1 + hydrogen atom, [H] | 5.718 |
| C-C | [C]#C + O=Cc1n[c]cs1 | 6.077 |